## Bond dissociation enthalpies of CNc1cccc(CO)c1 (calculated, gas phase, 298.15 K, ±0.5 kcal/mol)

bond,radicals formed,bond dissociation enthalpy (kcal/mol)
C-N,[CH3] (methyl radical) + [NH]c1cccc(CO)c1,72.2
C-O,[CH2]c1cccc(NC)c1 + [OH] (hydroxyl radical),81.6
C-H,CNc1cccc([CH]O)c1 + [H] (hydrogen atom),84.1
N-H,C[N]c1cccc(CO)c1 + [H] (hydrogen atom),88.6
C-H,[CH2]Nc1cccc(CO)c1 + [H] (hydrogen atom),91.5
C-C,CNc1c[c]ccc1 + [CH2]O,99.1
C-N,C[NH] + OCc1c[c]ccc1,100.7
O-H,CNc1cccc(C[O])c1 + [H] (hydrogen atom),104.8
C-H,CNc1c[c]cc(CO)c1 + [H] (hydrogen atom),112.4
C-H,CNc1[c]ccc(CO)c1 + [H] (hydrogen atom),113.2
C-H,CNc1[c]c(CO)ccc1 + [H] (hydrogen atom),113.4
C-H,CNc1cc[c]c(CO)c1 + [H] (hydrogen atom),113.8